Deprotonation enthalpies (calculated, isolated molecules, 298.15 K, machine-learned potential, ±0.5 kcal/mol)

O=C(NCCl)c1cccc(Cl)c1:

ion formed,atom,deprotonation enthalpy (kcal/mol)
O=C([N-]CCl)c1cccc(Cl)c1,N,337.8

CS(=O)CSSC[SiH3]:

ion formed,atom,deprotonation enthalpy (kcal/mol)
CS(=O)[CH-]SSC[SiH3],C,347.8
[CH2-]S(=O)CSSC[SiH3],C,365.5

CCCOC(=O)C(O)C=O:

ion formed,atom,deprotonation enthalpy (kcal/mol)
CCCOC(=O)[C-](O)C=O,C,337.0
CCCOC(=O)C([O-])C=O,O,357.9

NC(=O)C1CCCC(C2CC2)O1:

ion formed,atom,deprotonation enthalpy (kcal/mol)
[NH-]C(=O)C1CCCC(C2CC2)O1,N,359.7
NC(=O)[C-]1CCCC(C2CC2)O1,C,376.5

Sc1ccc(Cc2ccccc2)nn1:

ion formed,atom,deprotonation enthalpy (kcal/mol)
[S-]c1ccc(Cc2ccccc2)nn1,S,333.8

CCC1NC1[Si](C)(C)C:

ion formed,atom,deprotonation enthalpy (kcal/mol)
CCC1[N-]C1[Si](C)(C)C,N,380.9